Calculated reaction enthalpies from bond strengths (isolated molecules, 298.15 K, bond dissociation enthalpies in kJ/mol, ±2 kJ/mol)

COOc1ncccc1C(N)=O + water, O -> NC(=O)c1cccnc1O + methyl hydroperoxide, COO: ΔH -6 kJ/mol
  broken: C-O in COOc1ncccc1C(N)=O 334, O-H in water, O 496
  formed: C-O in NC(=O)c1cccnc1O 479, O-H in methyl hydroperoxide, COO 357

CC(=O)C1CCC(O)C1 + chloromethane, CCl -> methane, C + CC(=O)C1CCC(O)(Cl)C1: ΔH -41 kJ/mol
  broken: H-C in CC(=O)C1CCC(O)C1 404, C-Cl in chloromethane, CCl 350
  formed: H-C in methane, C 438, C-Cl in CC(=O)C1CCC(O)(Cl)C1 357

CC(C)C1C(=O)OCC1C1CC1 + hydrogen chloride, Cl -> O=C1OCC(C2CC2)C1Cl + propane, CCC: ΔH 48 kJ/mol
  broken: C-C in CC(C)C1C(=O)OCC1C1CC1 350, Cl-H in hydrogen chloride, Cl 431
  formed: C-Cl in O=C1OCC(C2CC2)C1Cl 321, C-H in propane, CCC 412